## Bond lengths and angles, calculated (gas phase, atoms numbered as in the SMILES, hydrogens last)

### CC(=O)N[C@H]1N[C@H]1N

bond	length (Å)
C1-C2	1.508
C2=O3	1.218
C2-N4	1.361
N4-C5	1.422
C5-N6	1.464
N6-C7	1.457
C7-N8	1.425
C7-C5	1.485

angle	value (degrees)
C1-C2-O3	122.3
C1-C2-N4	115.6
O3-C2-N4	122.1
C2-N4-C5	121.4
N4-C5-N6	113.6
N4-C5-C7	119.6
N6-C5-C7	59.2
C5-N6-C7	61.1
N6-C7-N8	115.4
N6-C7-C5	59.6
N8-C7-C5	124.0

### CC(=O)N[C@H]1N[C@@H]1N

bond	length (Å)
C1-C2	1.508
C2=O3	1.219
C2-N4	1.358
N4-C5	1.424
C5-N6	1.456
N6-C7	1.474
C7-N8	1.429
C7-C5	1.471

angle	value (degrees)
C1-C2-O3	122.5
C1-C2-N4	115.9
O3-C2-N4	121.6
C2-N4-C5	120.8
N4-C5-N6	113.5
N4-C5-C7	120.7
N6-C5-C7	60.4
C5-N6-C7	60.3
N6-C7-N8	117.0
N6-C7-C5	59.3
N8-C7-C5	116.5